# Enthalpies of isomers (calculated, isolated molecules, 298.15 K)

## C4H8O3S2 (±0.008 eV)

{"isomer": "C[S@](=O)CC(=O)[C@@H](O)S", "relative_enthalpy_ev": 0.017}
{"isomer": "C[S@](=O)CC(=O)[C@H](O)S", "relative_enthalpy_ev": 0.000}

## C5H8O3 (±0.008 eV)

{"isomer": "O=C(O)C[C@H]1C[C@H]1O", "relative_enthalpy_ev": 0.000}
{"isomer": "O=C(O)C[C@H]1C[C@@H]1O", "relative_enthalpy_ev": 0.062}

## C5H8O3S (±0.008 eV)

{"isomer": "C=C[C@H](C(=O)O)[S@](C)=O", "relative_enthalpy_ev": 0.046}
{"isomer": "C=C[C@H](C(=O)O)[S@@](C)=O", "relative_enthalpy_ev": 0.000}

## C6H9N3O2 (±0.02 eV)

{"isomer": "C[C@H](N)c1c[nH]c(C(=O)O)n1", "relative_enthalpy_ev": 0.000}
{"isomer": "C[C@H](N)NC(=O)c1ncco1", "relative_enthalpy_ev": 0.763}
{"isomer": "Nc1nnc(CCO)cc1O", "relative_enthalpy_ev": 1.516}
{"isomer": "COC(=O)n1cncc1CN", "relative_enthalpy_ev": 0.764}

## C20H28N4 (±0.015 eV)

{"isomer": "C[C@H](CCCC[C@H]1CC[C@@H]2CCN[C@@H]12)c1nnnc2ccccc12", "relative_enthalpy_ev": 0.496}
{"isomer": "C[C@H](CCCC[C@H]1CC[C@@H]2CCN[C@H]12)c1nnnc2ccccc12", "relative_enthalpy_ev": 0.053}
{"isomer": "C[C@H](CCCC[C@H]1CC[C@H]2CCN[C@H]12)c1nnnc2ccccc12", "relative_enthalpy_ev": 0.525}
{"isomer": "C[C@H](CCCC[C@H]1CC[C@H]2CCN[C@@H]12)c1nnnc2ccccc12", "relative_enthalpy_ev": 0.000}

## C12H15NO2 (±0.011 eV)

{"isomer": "C=CO[C@H](/C=C/c1ccc(N)cc1)OC", "relative_enthalpy_ev": 0.000}
{"isomer": "C=CO[C@H](/C=C\\c1ccc(N)cc1)OC", "relative_enthalpy_ev": 0.074}

## C19H28N2S (±0.014 eV)

{"isomer": "N#C[C@H]1CCC[C@H](/N=C/[C@H]2S[C@H]3CCC[C@H]3[C@@H]3CCC[C@@H]32)C1", "relative_enthalpy_ev": 0.036}
{"isomer": "N#C[C@H]1CCC[C@H](/N=C\\[C@H]2S[C@H]3CCC[C@H]3[C@@H]3CCC[C@@H]32)C1", "relative_enthalpy_ev": 0.154}
{"isomer": "N#C[C@H]1CCC[C@H](/N=C\\[C@@H]2S[C@H]3CCC[C@@H]3[C@H]3CCC[C@H]32)C1", "relative_enthalpy_ev": 0.149}
{"isomer": "N#C[C@H]1CCC[C@H](/N=C/[C@@H]2S[C@H]3CCC[C@H]3[C@@H]3CCC[C@H]32)C1", "relative_enthalpy_ev": 0.000}

## C14H16O2 (±0.011 eV)

{"isomer": "COC(=O)[C@H]1CCC=C[C@H]1c1ccccc1", "relative_enthalpy_ev": 0.041}
{"isomer": "COC(=O)[C@H]1CCC=C[C@@H]1c1ccccc1", "relative_enthalpy_ev": 0.000}